## Geometry of C#CC[C@H](O)/C=C\C(F)F, C7H8F2O (computed, isolated molecules, Å, at the energy minimum)

18
C#CC[C@H](O)/C=C\C(F)F C7H8F2O
C -1.60 -2.06 -1.12
C -0.53 -1.58 -1.39
C 0.78 -0.97 -1.61
C 1.16 -0.05 -0.44
O 1.20 -0.77 0.77
C 0.27 1.16 -0.40
C -0.43 1.65 0.62
C -0.48 1.10 2.01
F -1.29 -0.01 2.07
F -1.05 2.03 2.82
H -2.55 -2.48 -0.90
H 0.78 -0.40 -2.55
H 1.54 -1.75 -1.70
H 2.19 0.29 -0.61
H 0.34 -1.20 0.88
H 0.20 1.69 -1.35
H -1.04 2.53 0.47
H 0.48 0.82 2.43

Rotational constants (GHz): 2.204, 0.835, 0.738